Effects of one substituent (calculated, isolated molecules, 298.15 K, ±3 kJ/mol)

**Bond dissociation enthalpy**

substituent	molecule	product	bond dissociation enthalpy (kJ/mol)
hydroxymethyl	CC(=O)Oc1cccc(C(=O)OCCO)c1	CC(=O)Oc1cccc([C]=O)c1 + [O]CCO	420.8
carboxy	CC(=O)Oc1cccc(C(=O)OCC(=O)O)c1	CC(=O)Oc1cccc([C]=O)c1 + [O]CC(=O)O	423.9
methylthio	CSCOC(=O)c1cccc(OC(C)=O)c1	CSC[O] + CC(=O)Oc1cccc([C]=O)c1	408.2
mercapto	CC(=O)Oc1cccc(C(=O)OCS)c1	CC(=O)Oc1cccc([C]=O)c1 + [O]CS	418.2
carbamoyl	CC(=O)Oc1cccc(C(=O)OCC(N)=O)c1	CC(=O)Oc1cccc([C]=O)c1 + NC(=O)C[O]	414.1
isopropyl	CC(=O)Oc1cccc(C(=O)OCC(C)C)c1	CC(=O)Oc1cccc([C]=O)c1 + CC(C)C[O]	421.3
vinyl	C=CCOC(=O)c1cccc(OC(C)=O)c1	C=CC[O] + CC(=O)Oc1cccc([C]=O)c1	421.4
hydroxy	CC(=O)Oc1cccc(C(=O)OCO)c1	CC(=O)Oc1cccc([C]=O)c1 + [O]CO	417.2
nitro	CC(=O)Oc1cccc(C(=O)OC[N+](=O)[O-])c1	CC(=O)Oc1cccc([C]=O)c1 + [O]C[N+](=O)[O-]	416.0
acetamido	CC(=O)NCOC(=O)c1cccc(OC(C)=O)c1	CC(=O)NC[O] + CC(=O)Oc1cccc([C]=O)c1	426.1
methyl	CCOC(=O)c1cccc(OC(C)=O)c1	CC[O] + CC(=O)Oc1cccc([C]=O)c1	422.1
dimethylamino	CC(=O)Oc1cccc(C(=O)OCN(C)C)c1	CC(=O)Oc1cccc([C]=O)c1 + CN(C)C[O]	421.3
methylsulfonyl	CC(=O)Oc1cccc(C(=O)OCS(C)(=O)=O)c1	CC(=O)Oc1cccc([C]=O)c1 + CS(=O)(=O)C[O]	420.6
trifluoromethyl	CC(=O)Oc1cccc(C(=O)OCC(F)(F)F)c1	CC(=O)Oc1cccc([C]=O)c1 + [O]CC(F)(F)F	420.4
ethynyl	C#CCOC(=O)c1cccc(OC(C)=O)c1	C#CC[O] + CC(=O)Oc1cccc([C]=O)c1	421.2
chloro	CC(=O)Oc1cccc(C(=O)OCCl)c1	CC(=O)Oc1cccc([C]=O)c1 + [O]CCl	405.3
methoxycarbonyl	COC(=O)COC(=O)c1cccc(OC(C)=O)c1	COC(=O)C[O] + CC(=O)Oc1cccc([C]=O)c1	427.5
fluoro	CC(=O)Oc1cccc(C(=O)OCF)c1	CC(=O)Oc1cccc([C]=O)c1 + [O]CF	397.4
ethyl	CCCOC(=O)c1cccc(OC(C)=O)c1	CCC[O] + CC(=O)Oc1cccc([C]=O)c1	421.8
H	COC(=O)c1cccc(OC(C)=O)c1	C[O] + CC(=O)Oc1cccc([C]=O)c1	421.9
acetyl	CC(=O)COC(=O)c1cccc(OC(C)=O)c1	CC(=O)C[O] + CC(=O)Oc1cccc([C]=O)c1	416.7
tert-butyl	CC(=O)Oc1cccc(C(=O)OCC(C)(C)C)c1	CC(=O)Oc1cccc([C]=O)c1 + CC(C)(C)C[O]	419.9
formyl	CC(=O)Oc1cccc(C(=O)OCC=O)c1	CC(=O)Oc1cccc([C]=O)c1 + [O]CC=O	419.5
methoxy	COCOC(=O)c1cccc(OC(C)=O)c1	COC[O] + CC(=O)Oc1cccc([C]=O)c1	406.6
bromo	CC(=O)Oc1cccc(C(=O)OCBr)c1	CC(=O)Oc1cccc([C]=O)c1 + [O]CBr	405.6
amino	CC(=O)Oc1cccc(C(=O)OCN)c1	CC(=O)Oc1cccc([C]=O)c1 + NC[O]	424.3
acetoxy	CC(=O)OCOC(=O)c1cccc(OC(C)=O)c1	CC(=O)OC[O] + CC(=O)Oc1cccc([C]=O)c1	402.2
aminomethyl	CC(=O)Oc1cccc(C(=O)OCCN)c1	CC(=O)Oc1cccc([C]=O)c1 + NCC[O]	420.5
cyano	CC(=O)Oc1cccc(C(=O)OCC#N)c1	CC(=O)Oc1cccc([C]=O)c1 + N#CC[O]	421.8
cyclopropyl	CC(=O)Oc1cccc(C(=O)OCC2CC2)c1	CC(=O)Oc1cccc([C]=O)c1 + [O]CC1CC1	420.2

**Esterification with methanol with CO**

substituent	molecule	product	reaction enthalpy (kJ/mol)
aminomethyl	NCN(B(O)O)C(=O)O	COC(=O)N(CN)B(O)O + O	-24.4
vinyl	C=CN(B(O)O)C(=O)O	C=CN(B(O)O)C(=O)OC + O	-19.5
fluoromethyl	O=C(O)N(CF)B(O)O	COC(=O)N(CF)B(O)O + O	-20.4
propynyl	CC#CN(B(O)O)C(=O)O	CC#CN(B(O)O)C(=O)OC + O	-21.5
2-oxopropyl	CC(=O)CN(B(O)O)C(=O)O	COC(=O)N(CC(C)=O)B(O)O + O	-20.1
hydroxy	O=C(O)N(O)B(O)O	COC(=O)N(O)B(O)O + O	-17.6
H	O=C(O)NB(O)O	COC(=O)NB(O)O + O	-19.3

**Hydrolysis of the C(=O)-N bond with O**

substituent	molecule	product	reaction enthalpy (kJ/mol)
2-oxopropyl	CC(=O)CN(Cc1ccccc1)C(=O)O	CC(=O)CNCc1ccccc1 + O=C(O)O	38.2
4-fluorophenyl	O=C(O)N(Cc1ccccc1)c1ccc(F)cc1	Fc1ccc(NCc2ccccc2)cc1 + O=C(O)O	23.4
difluoromethyl	O=C(O)N(Cc1ccccc1)C(F)F	FC(F)NCc1ccccc1 + O=C(O)O	17.7
chloro	O=C(O)N(Cl)Cc1ccccc1	ClNCc1ccccc1 + O=C(O)O	5.7
trimethylsilyl	C[Si](C)(C)N(Cc1ccccc1)C(=O)O	C[Si](C)(C)NCc1ccccc1 + O=C(O)O	44.0
H	O=C(O)NCc1ccccc1	NCc1ccccc1 + O=C(O)O	39.0